Conformers (computed, isolated molecules, atoms numbered as in the SMILES, hydrogens last, ±0.1 kcal/mol):

C[S@](=O)[C@H](Cl)CCC(F)F

conformer	shape	ΔE (kcal/mol)
1	C1-S2-C4-Cl5 -73°; S2-C4-C6-C7 62°; C4-C6-C7-C8 -176°; C6-C7-C8-F9 -179°	0.00
2	C1-S2-C4-Cl5 -68°; S2-C4-C6-C7 -172°; C4-C6-C7-C8 177°; C6-C7-C8-F9 63°	0.16
3	C1-S2-C4-Cl5 -71°; S2-C4-C6-C7 -176°; C4-C6-C7-C8 72°; C6-C7-C8-F9 -69°	0.25
4	C1-S2-C4-Cl5 -73°; S2-C4-C6-C7 -78°; C4-C6-C7-C8 -79°; C6-C7-C8-F9 -57°	0.83
5	C1-S2-C4-Cl5 -69°; S2-C4-C6-C7 -77°; C4-C6-C7-C8 -174°; C6-C7-C8-F9 -58°	0.89

C[S@](=O)[C@@H](Cl)CCC(F)F

conformer	shape	ΔE (kcal/mol)
1	C1-S2-C4-Cl5 -68°; S2-C4-C6-C7 164°; C4-C6-C7-C8 -177°; C6-C7-C8-F9 -61°	0.00
2	C1-S2-C4-Cl5 54°; S2-C4-C6-C7 175°; C4-C6-C7-C8 -177°; C6-C7-C8-F9 -179°	0.76
3	C1-S2-C4-Cl5 -75°; S2-C4-C6-C7 57°; C4-C6-C7-C8 52°; C6-C7-C8-F9 166°	0.81
4	C1-S2-C4-Cl5 59°; S2-C4-C6-C7 -66°; C4-C6-C7-C8 -178°; C6-C7-C8-F9 59°	0.82
5	C1-S2-C4-Cl5 -68°; S2-C4-C6-C7 170°; C4-C6-C7-C8 -69°; C6-C7-C8-F9 68°	1.02

C[S@](=O)[C@H](Cl)CC[Si](C)(C)C

conformer	shape	ΔE (kcal/mol)
1	C1-S2-C4-Cl5 -69°; S2-C4-C6-C7 -174°; C4-C6-C7-Si8 177°; C6-C7-Si8-C9 59°	0.00
2	C1-S2-C4-Cl5 -71°; S2-C4-C6-C7 61°; C4-C6-C7-Si8 -179°; C6-C7-Si8-C9 -178°	0.08
3	C1-S2-C4-Cl5 -66°; S2-C4-C6-C7 -177°; C4-C6-C7-Si8 62°; C6-C7-Si8-C9 160°	0.79
4	C1-S2-C4-Cl5 -72°; S2-C4-C6-C7 -83°; C4-C6-C7-Si8 175°; C6-C7-Si8-C9 180°	1.42
5	C1-S2-C4-Cl5 58°; S2-C4-C6-C7 -164°; C4-C6-C7-Si8 177°; C6-C7-Si8-C9 -62°	2.28

C[S@](=O)[C@@H](Cl)CC[Si](C)(C)C

conformer	shape	ΔE (kcal/mol)
1	C1-S2-C4-Cl5 -69°; S2-C4-C6-C7 164°; C4-C6-C7-Si8 -178°; C6-C7-Si8-C9 -58°	0.00
2	C1-S2-C4-Cl5 51°; S2-C4-C6-C7 64°; C4-C6-C7-Si8 178°; C6-C7-Si8-C9 -58°	0.89
3	C1-S2-C4-Cl5 54°; S2-C4-C6-C7 173°; C4-C6-C7-Si8 -178°; C6-C7-Si8-C9 -60°	0.99
4	C1-S2-C4-Cl5 -77°; S2-C4-C6-C7 64°; C4-C6-C7-Si8 -175°; C6-C7-Si8-C9 -180°	1.77
5	C1-S2-C4-Cl5 54°; S2-C4-C6-C7 176°; C4-C6-C7-Si8 -60°; C6-C7-Si8-C9 -41°	1.87

C[S@](=O)[C@H](Cl)CCc1ccc([N+](=O)[O-])cc1

conformer	shape	ΔE (kcal/mol)
1	C1-S2-C4-Cl5 -69°; S2-C4-C6-C7 -176°; C4-C6-C7-C8 57°; C6-C7-C8-C9 69°; C10-C11-N12-O13 -180°	0.00
2	C1-S2-C4-Cl5 -68°; S2-C4-C6-C7 -74°; C4-C6-C7-C8 -57°; C6-C7-C8-C9 -75°; C10-C11-N12-O13 -178°	0.24
3	C1-S2-C4-Cl5 -74°; S2-C4-C6-C7 60°; C4-C6-C7-C8 -178°; C6-C7-C8-C9 -94°; C10-C11-N12-O13 1°	0.58
4	C1-S2-C4-Cl5 -69°; S2-C4-C6-C7 -172°; C4-C6-C7-C8 178°; C6-C7-C8-C9 -86°; C10-C11-N12-O13 0°	0.96
5	C1-S2-C4-Cl5 -68°; S2-C4-C6-C7 -171°; C4-C6-C7-C8 -177°; C6-C7-C8-C9 88°; C10-C11-N12-O13 178°	0.98

C[S@](=O)[C@@H](Cl)CCc1ccc([N+](=O)[O-])cc1

conformer	shape	ΔE (kcal/mol)
1	C1-S2-C4-Cl5 -68°; S2-C4-C6-C7 166°; C4-C6-C7-C8 -56°; C6-C7-C8-C9 -68°; C10-C11-N12-O13 0°	0.00
2	C1-S2-C4-Cl5 54°; S2-C4-C6-C7 175°; C4-C6-C7-C8 -57°; C6-C7-C8-C9 -72°; C10-C11-N12-O13 1°	0.32
3	C1-S2-C4-Cl5 -74°; S2-C4-C6-C7 66°; C4-C6-C7-C8 61°; C6-C7-C8-C9 -106°; C10-C11-N12-O13 179°	0.34
4	C1-S2-C4-Cl5 -69°; S2-C4-C6-C7 163°; C4-C6-C7-C8 -180°; C6-C7-C8-C9 -92°; C10-C11-N12-O13 1°	0.51
5	C1-S2-C4-Cl5 52°; S2-C4-C6-C7 61°; C4-C6-C7-C8 55°; C6-C7-C8-C9 65°; C10-C11-N12-O13 -180°	1.05